# Calculated geometry (isolated molecules, Å, at the energy minimum)

## C=CCC(=O)/C=C\CC(N)=O, C8H11NO2

22
C=CCC(=O)/C=C\CC(N)=O
C -0.009 -0.165 2.547
H 0.507 0.012 3.487
H -0.846 2.241 -1.800
H -2.406 -2.406 1.917
C -0.810 -1.454 2.729
C -0.281 0.760 -0.401
H -2.039 -0.850 1.205
H 2.124 1.025 -3.321
N -1.886 -1.548 1.915
C 0.994 -0.345 1.450
O -1.408 0.702 0.066
H 1.909 -0.852 1.733
H -0.682 0.660 2.327
C 0.113 0.625 -2.835
H 0.913 2.127 -1.549
C 0.877 0.047 0.172
H 1.266 -0.225 -4.378
C 1.227 0.464 -3.547
H -0.773 0.052 -3.082
C -0.010 1.557 -1.663
H 1.706 -0.121 -0.503
O -0.486 -2.309 3.530

Rotational constants (GHz): 2.583, 0.498, 0.475

## C=CCC(=O)/C=C/CC=O, C8H10O2

20
C=CCC(=O)/C=C/CC=O
H -1.372 0.606 1.228
H 3.262 -1.168 0.258
H -3.569 -0.666 0.594
H -4.757 0.688 -1.041
C 0.622 -1.191 0.259
C 2.884 -0.169 0.486
C -1.566 0.179 0.238
O 2.980 1.633 -1.100
H 1.052 -2.183 0.181
O -1.473 -2.207 0.101
H -1.110 0.856 -0.486
H 0.952 0.873 0.474
C 1.395 -0.113 0.410
C 3.564 0.821 -0.427
H 3.233 0.059 1.500
C -3.692 0.796 -0.900
C -0.857 -1.163 0.188
H -3.178 1.518 -1.521
C -3.037 0.064 -0.002
H 4.666 0.769 -0.438

Rotational constants (GHz): 2.435, 0.560, 0.474

## C=CCC(=O)/C=C\CC=O, C8H10O2

20
C=CCC(=O)/C=C\CC=O
O -0.033 -0.081 1.184
C -2.350 1.446 1.172
H -1.671 1.623 -0.855
H -2.572 3.427 0.487
H 1.626 -2.046 0.698
H 4.099 -2.298 0.398
H -2.447 0.773 2.013
H -0.491 -0.309 -2.070
C 1.229 -1.122 -1.202
H -2.551 0.150 -0.525
H -3.054 3.115 2.243
C -1.828 0.854 -0.095
C 3.412 -2.086 -0.439
C 0.062 -0.465 -1.152
O 3.714 -2.389 -1.567
H 2.364 -0.509 0.519
H 1.581 -1.480 -2.161
C -0.535 0.083 0.087
C 2.124 -1.415 -0.044
C -2.677 2.729 1.308

Rotational constants (GHz): 5.288, 0.467, 0.442

## C=CCC(=O)/C=C\CCC, C9H14O

24
C=CCC(=O)/C=C\CCC
C -0.714 0.264 1.007
H 0.022 2.222 -3.211
C 0.385 -1.027 4.077
H -1.777 -0.637 2.647
H 1.292 -1.097 4.659
C -1.101 0.202 2.476
C -0.416 -0.247 -2.031
H -1.135 0.516 -1.739
H -0.793 -0.755 -2.921
C -0.246 -1.248 -0.934
C 0.909 0.441 -2.371
H 0.385 0.977 -4.404
H -1.610 1.134 2.714
C 0.744 1.455 -3.492
H -0.313 -1.852 4.138
C -0.356 -1.030 0.385
H 0.845 0.852 3.280
H 1.649 -0.311 -2.653
H 1.278 0.934 -1.471
H 1.687 1.949 -3.721
O -0.679 1.327 0.415
C 0.129 0.039 3.321
H -0.201 -1.855 1.070
H 0.018 -2.255 -1.240

Rotational constants (GHz): 2.993, 0.558, 0.528

## C=CCC(=O)/C=C/CCl, C7H9ClO

18
C=CCC(=O)/C=C/CCl
C -1.523 1.129 1.022
H -2.495 0.693 1.225
C -1.155 1.258 -0.428
H -1.063 1.403 3.058
H -0.210 -1.943 -1.602
Cl 3.681 -1.018 -1.006
C -1.226 -0.095 -1.115
O -2.243 -0.448 -1.679
C 2.187 -1.748 -0.339
C -0.066 -1.013 -1.064
H 0.227 1.955 1.857
H 1.210 0.155 0.140
H 2.419 -2.024 0.686
H -1.879 1.891 -0.940
H 1.976 -2.640 -0.920
H -0.166 1.704 -0.528
C 1.068 -0.772 -0.401
C -0.745 1.512 2.032

Rotational constants (GHz): 2.054, 0.621, 0.515

## C=CCC(=O)/C=C/CF, C7H9FO

18
C=CCC(=O)/C=C/CF
C -0.194 -0.759 -0.824
C -0.292 0.464 1.399
H -0.534 -0.473 1.913
C -0.196 -1.974 -3.006
H -0.192 -1.439 -3.958
H -1.153 2.798 2.541
F -1.504 -2.294 -2.703
H -1.248 0.877 1.068
C 0.518 0.077 0.179
O 1.676 0.412 0.036
C -0.141 2.516 2.801
H 1.433 1.153 2.576
C 0.415 1.408 2.315
H 0.401 3.169 3.469
H -1.221 -1.041 -0.632
H 1.453 -0.841 -2.098
C 0.423 -1.145 -1.940
H 0.356 -2.907 -3.134

Rotational constants (GHz): 4.834, 0.597, 0.544